## Tautomeric equilibria, computed (isolated molecules, 298.15 K, ±1.4 to 3 kJ/mol)

tautomer A: tautomer B; ΔH (A to B) (kJ/mol); ΔG (A to B) (kJ/mol)
NCOC(=O)CCl: NCOC(O)=CCl; 92; 94
CC(=S)OCc1cccs1: C=C(S)OCc1cccs1; 64; 62
CC(=O)CCCC(C)Cl: CC(O)=CCCC(C)Cl; 44; 47
CC(=O)CCCC(C)Cl: C=C(O)CCCC(C)Cl; 50; 53
C[Si](C)(CC=O)c1[nH]c(Br)nc1C(=O)NC=O: C[Si](C)(CC=O)C1=NC(Br)=NC1=C(O)N=CO; 158; 155
C[Si](C)(CC=O)c1[nH]c(Br)nc1C(=O)NC=O: C[Si](C)(C=CO)c1nc(Br)[nH]c1C(O)=NC=O; 109; 113
C[Si](C)(CC=O)c1[nH]c(Br)nc1C(=O)NC=O: C[Si](C)(CC=O)C1=NC(Br)=NC1C(=O)N=CO; 184; 179
C[Si](C)(CC=O)c1[nH]c(Br)nc1C(=O)NC=O: C[Si](C)(C=CO)C1=NC(Br)=NC1=C(O)NC=O; 148; 148